A relaxed molecule, calculated positions (Å). Atoms in the order of the SMILES, hydrogens last

O=C(N[SiH3])NC1CCC1:

Bonds of each atom but hydrogen, with their lengths:
O1: C2 1.223
C2: O1 1.223, N3 1.376, N5 1.366
N3: C2 1.376, Si4 1.743, H10 1.005
Si4: N3 1.743, H11 1.469, H12 1.468, H13 1.477
N5: C2 1.366, C6 1.438, H14 1.004
C6: N5 1.438, C7 1.537, C9 1.544, H15 1.087
C7: C6 1.537, C8 1.545, H16 1.088, H17 1.092
C8: C7 1.545, C9 1.546, H18 1.087, H19 1.088
C9: C6 1.544, C8 1.546, H20 1.091, H21 1.087

Angles: O1–C2–N3 120°, O1–C2–N5 124°, N3–C2–N5 117°, C2–N3–Si4 117°, C2–N5–C6 121°, N5–C6–C7 118°, N5–C6–C9 121°, C7–C6–C9 89°, C6–C7–C8 88°, C7–C8–C9 88°, C6–C9–C8 87°

21
O=C(N[SiH3])NC1CCC1
O 0.213 1.017 1.714
C 0.898 0.327 0.972
N 2.263 0.292 1.145
Si 2.912 1.235 2.459
N 0.383 -0.450 -0.026
C -1.008 -0.369 -0.382
C -1.641 -1.583 -1.080
C -2.520 -0.588 -1.870
C -1.468 0.504 -1.570
H 2.810 -0.344 0.592
H 2.400 0.789 3.762
H 2.660 2.668 2.267
H 4.363 0.971 2.385
H 1.017 -0.809 -0.717
H -1.554 -0.098 0.518
H -2.120 -2.338 -0.460
H -0.918 -2.065 -1.741
H -2.732 -0.816 -2.911
H -3.455 -0.390 -1.350
H -0.701 0.528 -2.345
H -1.803 1.516 -1.357